Computed acidities (gas phase, 298.15 K, ±0.5 kcal/mol)

O=Cc1c[nH]c(C(F)(F)F)n1:

{"ion_formed": "O=Cc1c[n-]c(C(F)(F)F)n1", "atom": "N", "deprotonation_enthalpy_kcal_per_mol": 321.8}

O=Cc1c[nH]c(CO)n1:

{"ion_formed": "O=Cc1c[n-]c(CO)n1", "atom": "N", "deprotonation_enthalpy_kcal_per_mol": 328.7}
{"ion_formed": "O=Cc1c[nH]c(C[O-])n1", "atom": "O", "deprotonation_enthalpy_kcal_per_mol": 351.3}

O=Cc1c[nH]c(F)n1:

{"ion_formed": "O=Cc1c[n-]c(F)n1", "atom": "N", "deprotonation_enthalpy_kcal_per_mol": 325.1}

O=Cc1c[nH]c(O)n1:

{"ion_formed": "O=Cc1c[n-]c(O)n1", "atom": "N", "deprotonation_enthalpy_kcal_per_mol": 332.7}
{"ion_formed": "O=Cc1c[nH]c([O-])n1", "atom": "O", "deprotonation_enthalpy_kcal_per_mol": 333.1}

O=Cc1c[nH]c(S)n1:

{"ion_formed": "O=Cc1c[nH]c([S-])n1", "atom": "S", "deprotonation_enthalpy_kcal_per_mol": 325.1}
{"ion_formed": "O=Cc1c[n-]c(S)n1", "atom": "N", "deprotonation_enthalpy_kcal_per_mol": 328.2}

O=Cc1nc(-c2ccccc2)c[nH]1:

{"ion_formed": "O=Cc1nc(-c2ccccc2)c[n-]1", "atom": "N", "deprotonation_enthalpy_kcal_per_mol": 333.3}

O=Cc1nc(Br)c[nH]1:

{"ion_formed": "O=Cc1nc(Br)c[n-]1", "atom": "N", "deprotonation_enthalpy_kcal_per_mol": 329.2}

O=Cc1nc(C2CC2)c[nH]1:

{"ion_formed": "O=Cc1nc(C2CC2)c[n-]1", "atom": "N", "deprotonation_enthalpy_kcal_per_mol": 339.1}

O=Cc1nc(Cl)c[nH]1:

{"ion_formed": "O=Cc1nc(Cl)c[n-]1", "atom": "N", "deprotonation_enthalpy_kcal_per_mol": 330.0}

O=Cc1nc(O)c[nH]1:

{"ion_formed": "O=Cc1nc(O)c[n-]1", "atom": "N", "deprotonation_enthalpy_kcal_per_mol": 336.1}
{"ion_formed": "O=Cc1nc([O-])c[nH]1", "atom": "O", "deprotonation_enthalpy_kcal_per_mol": 344.9}

O=Cc1nc(S)c[nH]1:

{"ion_formed": "O=Cc1nc(S)c[n-]1", "atom": "N", "deprotonation_enthalpy_kcal_per_mol": 332.8}
{"ion_formed": "O=Cc1nc([S-])c[nH]1", "atom": "S", "deprotonation_enthalpy_kcal_per_mol": 336.3}

O=Cc1ncc[nH]1:

{"ion_formed": "O=Cc1ncc[n-]1", "atom": "N", "deprotonation_enthalpy_kcal_per_mol": 339.0}